# Bond lengths and angles, calculated (isolated molecules, atoms numbered as in the SMILES, hydrogens last)

## Nc1ccc(CNC(=O)[C@@H](N)[N+](=O)[O-])cc1

{"bond": "N1-C2", "length_angstrom": 1.395}
{"bond": "C2:C3", "length_angstrom": 1.394}
{"bond": "C3:C4", "length_angstrom": 1.391}
{"bond": "C4:C5", "length_angstrom": 1.390}
{"bond": "C5-C6", "length_angstrom": 1.504}
{"bond": "C6-N7", "length_angstrom": 1.456}
{"bond": "N7-C8", "length_angstrom": 1.342}
{"bond": "C8=O9", "length_angstrom": 1.217}
{"bond": "C8-C10", "length_angstrom": 1.541}
{"bond": "C10-N11", "length_angstrom": 1.396}
{"bond": "C10-N12", "length_angstrom": 1.558}
{"bond": "N12=O13", "length_angstrom": 1.224}
{"bond": "N12-O14", "length_angstrom": 1.213}
{"bond": "C5:C15", "length_angstrom": 1.396}
{"bond": "C15:C16", "length_angstrom": 1.385}
{"bond": "C16:C2", "length_angstrom": 1.399}

{"angle": "N1-C2-C3", "value_degrees": 120.8}
{"angle": "N1-C2-C16", "value_degrees": 120.4}
{"angle": "C3-C2-C16", "value_degrees": 118.7}
{"angle": "C2-C3-C4", "value_degrees": 120.3}
{"angle": "C3-C4-C5", "value_degrees": 121.2}
{"angle": "C4-C5-C6", "value_degrees": 121.4}
{"angle": "C4-C5-C15", "value_degrees": 118.3}
{"angle": "C6-C5-C15", "value_degrees": 120.2}
{"angle": "C5-C6-N7", "value_degrees": 112.2}
{"angle": "C6-N7-C8", "value_degrees": 122.3}
{"angle": "N7-C8-O9", "value_degrees": 125.3}
{"angle": "N7-C8-C10", "value_degrees": 114.9}
{"angle": "O9-C8-C10", "value_degrees": 119.8}
{"angle": "C8-C10-N11", "value_degrees": 109.5}

## NC[C@@H]1CCC[C@@H](C2CC2)N1

{"bond": "N1-C2", "length_angstrom": 1.465}
{"bond": "C2-C3", "length_angstrom": 1.519}
{"bond": "C3-C4", "length_angstrom": 1.520}
{"bond": "C4-C5", "length_angstrom": 1.523}
{"bond": "C5-C6", "length_angstrom": 1.524}
{"bond": "C6-C7", "length_angstrom": 1.526}
{"bond": "C7-C8", "length_angstrom": 1.514}
{"bond": "C8-C9", "length_angstrom": 1.500}
{"bond": "C9-C10", "length_angstrom": 1.506}
{"bond": "C7-N11", "length_angstrom": 1.467}
{"bond": "N11-C3", "length_angstrom": 1.462}
{"bond": "C10-C8", "length_angstrom": 1.501}

{"angle": "N1-C2-C3", "value_degrees": 111.2}
{"angle": "C2-C3-C4", "value_degrees": 110.8}
{"angle": "C2-C3-N11", "value_degrees": 108.6}
{"angle": "C4-C3-N11", "value_degrees": 109.5}
{"angle": "C3-C4-C5", "value_degrees": 111.2}
{"angle": "C4-C5-C6", "value_degrees": 109.8}
{"angle": "C5-C6-C7", "value_degrees": 111.5}
{"angle": "C6-C7-C8", "value_degrees": 112.1}
{"angle": "C6-C7-N11", "value_degrees": 109.2}
{"angle": "C8-C7-N11", "value_degrees": 113.9}
{"angle": "C7-C8-C9", "value_degrees": 118.4}
{"angle": "C7-C8-C10", "value_degrees": 118.4}
{"angle": "C9-C8-C10", "value_degrees": 60.2}
{"angle": "C8-C9-C10", "value_degrees": 59.9}